# Electron affinities of radicals, calculated (gas phase, 298.15 K, from a machine-learned potential, ±0.5 kcal/mol)

radical,anion,electron affinity (kcal/mol)
C=CCN=CCC[NH],C=CCN=CCC[NH-],22.6
C=CCN=CC[NH],C=CCN=CC[NH-],25.1
C=CCN=C[CH]C(N)=O,C=CCN=C[CH-]C(N)=O,52.2
C=CCN=CCC([NH])=O,C=CCN=CCC([NH-])=O,71.6